Molecules in contact, calculated (gas phase, best geometry found, against the relaxed molecules far apart, ±0.1 kcal/mol)

{"pair": "C=CCB(O)O with CC(N)=O (acetamide)", "binding_energy_kcal_per_mol": 9.2}
{"pair": "OCC(Br)CO with COC=O (methyl formate)", "binding_energy_kcal_per_mol": 5.0}
{"pair": "OC[C@@H](Br)CCl with CC#N (acetonitrile)", "binding_energy_kcal_per_mol": 5.2}
{"pair": "Fc1ccno1 with c1ccccc1 (benzene)", "binding_energy_kcal_per_mol": 3.9}
{"pair": "Oc1cc[nH]n1 with C=C (ethylene)", "binding_energy_kcal_per_mol": 3.8}
{"pair": "C#CC[SiH2]C#C with CCl (chloromethane)", "binding_energy_kcal_per_mol": 3.1}